# Strip cut from graphene, hydrogen on its rim, C32H14, heated, 1.5 ps at each temperature, calculated

temperature (K)  bonds left from before heating  pieces  outcome
1000             100%                            1       holds its shape
1800             100%                            1       holds its shape
2500             100%                            1       holds its shape
3200             100%                            1       holds its shape
4000             100%                            1       holds its shape

# Tree cut from graphene, hydrogen on its rim, C56H20, heated, 1.5 ps at each temperature

| temperature (K) | bonds left from before heating | pieces | outcome |
| --- | --- | --- | --- |
| 1000 | 100% | 1 | holds its shape |
| 1800 | 100% | 1 | holds its shape |
| 2500 | 100% | 1 | holds its shape |
| 3200 | 100% | 1 | holds its shape |
| 4000 | 100% | 1 | holds its shape |